**Conformers (computed, isolated molecules, atoms numbered as in the SMILES, hydrogens last, ±0.1 kcal/mol)**

COC(=O)c1ncc(C#N)c(CC(=O)Nc2ccccc2)n1:

conformer	shape	relative energy (kcal/mol)
1	C1-O2-C3-O4 -1°; O2-C3-C5-N6 -17°; C8-C11-C12-C13 -119°; C11-C12-C13-O14 131°; C12-C13-N15-C16 178°; hydrogen bond N15-H···N22 2.02 Å	0.00
2	C1-O2-C3-O4 0°; O2-C3-C5-N6 162°; C8-C11-C12-C13 -120°; C11-C12-C13-O14 135°; C12-C13-N15-C16 179°; hydrogen bond N15-H···N22 2.01 Å	0.86
3	C1-O2-C3-O4 -1°; O2-C3-C5-N6 -15°; C8-C11-C12-C13 -74°; C11-C12-C13-O14 8°; C12-C13-N15-C16 -178°	3.43
4	C1-O2-C3-O4 0°; O2-C3-C5-N6 -178°; C8-C11-C12-C13 80°; C11-C12-C13-O14 -25°; C12-C13-N15-C16 176°	3.54

COC(=O)c1ncc(C#N)nc1SCC#N:

conformer	shape	relative energy (kcal/mol)
1	C1-O2-C3-O4 1°; O2-C3-C5-N6 8°; N11-C12-S13-C14 -7°; C12-S13-C14-C15 -69°	0.00
2	C1-O2-C3-O4 0°; O2-C3-C5-N6 -1°; N11-C12-S13-C14 0°; C12-S13-C14-C15 -179°	0.92

COC(=O)c1ncc(C(C)C)c2nnc(N[C@@H]3CCCNC3)cc12:

conformer	shape	relative energy (kcal/mol)
1	C1-O2-C3-O4 2°; O2-C3-C5-N6 22°; C7-C8-C9-C10 118°; N14-C15-N16-C17 -165°; C15-N16-C17-C18 -169°; N16 on C17 equatorial	0.00
2	C1-O2-C3-O4 1°; O2-C3-C5-N6 12°; C7-C8-C9-C10 -102°; N14-C15-N16-C17 -16°; C15-N16-C17-C18 -71°; N16 on C17 equatorial	1.14
3	C1-O2-C3-O4 0°; O2-C3-C5-N6 -6°; C7-C8-C9-C10 101°; N14-C15-N16-C17 -13°; C15-N16-C17-C18 -155°; N16 on C17 axial	1.79
4	C1-O2-C3-O4 -1°; O2-C3-C5-N6 -140°; C7-C8-C9-C10 103°; N14-C15-N16-C17 -15°; C15-N16-C17-C18 -155°; N16 on C17 axial	4.61
5	C1-O2-C3-O4 0°; O2-C3-C5-N6 -138°; C7-C8-C9-C10 118°; N14-C15-N16-C17 164°; C15-N16-C17-C18 74°; N16 on C17 equatorial	5.43

COC(=O)c1ncc(C(F)F)cc1CCO:

conformer	shape	relative energy (kcal/mol)
1	C1-O2-C3-O4 2°; O2-C3-C5-N6 38°; C7-C8-C9-F10 -153°; C12-C13-C14-C15 81°; C13-C14-C15-O16 53°; hydrogen bond O16-H···O4 1.93 Å	0.00
2	C1-O2-C3-O4 2°; O2-C3-C5-N6 35°; C7-C8-C9-F10 149°; C12-C13-C14-C15 86°; C13-C14-C15-O16 -66°	1.86
3	C1-O2-C3-O4 2°; O2-C3-C5-N6 29°; C7-C8-C9-F10 151°; C12-C13-C14-C15 98°; C13-C14-C15-O16 143°; hydrogen bond O16-H···O4 2.25 Å	2.39
4	C1-O2-C3-O4 1°; O2-C3-C5-N6 -45°; C7-C8-C9-F10 152°; C12-C13-C14-C15 93°; C13-C14-C15-O16 63°	2.69
5	C1-O2-C3-O4 2°; O2-C3-C5-N6 38°; C7-C8-C9-F10 151°; C12-C13-C14-C15 87°; C13-C14-C15-O16 -175°	2.81